Computed conformers (isolated molecules, atoms numbered as in the SMILES, hydrogens last, ±0.1 kcal/mol)

O=S(=O)([C@]12CCCCCO[C@H]1NCCC2)[C@]12CCO[C@H]1COCN2:

| conformer | shape | ΔE (kcal/mol) |
| --- | --- | --- |
| 1 | O1-S2-C4-C5 -41°; O1-S2-C16-C17 74°; hydrogen bond N24-H···N12 1.93 Å | 0.00 |
| 2 | O1-S2-C4-C5 -60°; O1-S2-C16-C17 -179°; hydrogen bond N24-H···O1 2.25 Å | 2.44 |
| 3 | O1-S2-C4-C5 170°; O1-S2-C16-C17 -79°; hydrogen bond N24-H···O1 2.28 Å | 4.65 |
| 4 | O1-S2-C4-C5 166°; O1-S2-C16-C17 30°; hydrogen bond N12-H···O1 2.16 Å | 6.57 |
| 5 | O1-S2-C4-C5 -73°; O1-S2-C16-C17 -74° | 6.84 |

O=S(=O)([C@]12CCCCCO[C@H]1NCCC2)[C@@]12CCO[C@H]1COCN2:

| conformer | shape | ΔE (kcal/mol) |
| --- | --- | --- |
| 1 | O1-S2-C4-C5 -39°; O1-S2-C16-C17 -25°; hydrogen bond N24-H···N12 1.94 Å | 0.00 |
| 2 | O1-S2-C4-C5 -56°; O1-S2-C16-C17 -11°; hydrogen bond N24-H···N12 1.98 Å | 1.17 |
| 3 | O1-S2-C4-C5 50°; O1-S2-C16-C17 -172°; hydrogen bond N12-H···O3 2.20 Å | 3.54 |
| 4 | O1-S2-C4-C5 176°; O1-S2-C16-C17 178°; hydrogen bond N12-H···O1 2.19 Å | 3.92 |
| 5 | O1-S2-C4-C5 160°; O1-S2-C16-C17 -70°; hydrogen bond N12-H···O1 2.10 Å | 4.81 |

O=S(=O)([C@]12CCCCCO[C@@H]1NCCC2)[C@]12CCO[C@H]1COCN2:

| conformer | shape | ΔE (kcal/mol) |
| --- | --- | --- |
| 1 | O1-S2-C4-C5 170°; O1-S2-C16-C17 167°; hydrogen bond N12-H···O1 2.12 Å; hydrogen bond N24-H···O10 1.98 Å | 0.00 |
| 2 | O1-S2-C4-C5 168°; O1-S2-C16-C17 -67°; hydrogen bond N12-H···O1 2.13 Å | 1.67 |
| 3 | O1-S2-C4-C5 44°; O1-S2-C16-C17 169°; hydrogen bond N12-H···O3 2.21 Å | 2.82 |
| 4 | O1-S2-C4-C5 40°; O1-S2-C16-C17 -79°; S2 on C4 axial; C5 on C4 equatorial; O10 on C11 equatorial; S2 on C16 axial; C17 on C16 axial; O19 on C20 axial; hydrogen bond N12-H···O3 2.18 Å; hydrogen bond N24-H···O1 2.23 Å | 3.03 |
| 5 | O1-S2-C4-C5 -26°; O1-S2-C16-C17 50°; hydrogen bond N24-H···O10 2.11 Å | 3.63 |

O=S(=O)([C@H]1[C@H]2CCN[C@H]21)[C@]12CCCCC[C@H]1CCC2:

| conformer | shape | ΔE (kcal/mol) |
| --- | --- | --- |
| 1 | O1-S2-C4-C5 -51°; O1-S2-C10-C11 -48°; hydrogen bond N8-H···O1 2.24 Å | 0.00 |
| 2 | O1-S2-C4-C5 -148°; O1-S2-C10-C11 -42° | 0.87 |
| 3 | O1-S2-C4-C5 -150°; O1-S2-C10-C11 77° | 1.68 |
| 4 | O1-S2-C4-C5 74°; O1-S2-C10-C11 48°; hydrogen bond N8-H···O3 2.19 Å | 2.10 |
| 5 | O1-S2-C4-C5 -17°; O1-S2-C10-C11 -180° | 2.14 |

O=S(=O)(C1CC1)[C@H]1C[C@H]2CSc3nnccc3C[C@H]2CCN1:

| conformer | shape | ΔE (kcal/mol) |
| --- | --- | --- |
| 1 | O1-S2-C4-C5 -26°; O1-S2-C7-C8 55° | 0.00 |
| 2 | O1-S2-C4-C5 -155°; O1-S2-C7-C8 -170°; hydrogen bond N22-H···O1 2.25 Å | 0.64 |
| 3 | O1-S2-C4-C5 -167°; O1-S2-C7-C8 -45° | 1.18 |
| 4 | O1-S2-C4-C5 31°; O1-S2-C7-C8 -176° | 1.70 |
| 5 | O1-S2-C4-C5 41°; O1-S2-C7-C8 58° | 1.94 |

O=S(=O)(C1CC1)[C@H]1C[C@@H]2CSc3nnccc3C[C@H]2CCN1:

| conformer | shape | ΔE (kcal/mol) |
| --- | --- | --- |
| 1 | O1-S2-C4-C5 95°; O1-S2-C7-C8 -79° | 0.00 |
| 2 | O1-S2-C4-C5 -26°; O1-S2-C7-C8 -165°; hydrogen bond N22-H···O1 2.21 Å | 1.67 |
| 3 | O1-S2-C4-C5 -29°; O1-S2-C7-C8 -76° | 2.03 |
| 4 | O1-S2-C4-C5 105°; O1-S2-C7-C8 66°; hydrogen bond N22-H···O3 2.19 Å | 2.40 |
| 5 | O1-S2-C4-C5 -38°; O1-S2-C7-C8 -40°; hydrogen bond N22-H···O3 2.23 Å | 2.88 |